Bond dissociation enthalpies (calculated, isolated molecules, 298.15 K, machine-learned potential, ±0.02 eV)

**C=Cc1ccnc(F)c1**

bond,radicals formed,bond dissociation enthalpy (eV)
C-H,C=[C]c1ccnc(F)c1 + [H],4.510
C-H,C=Cc1c[c]nc(F)c1 + [H],4.719
C-H,[CH]=Cc1ccnc(F)c1 + [H],4.822
C-H,C=Cc1[c]c(F)ncc1 + [H],4.971
C-H,C=Cc1[c]cnc(F)c1 + [H],4.985
C-C,[CH]=C + Fc1c[c]ccn1,5.040
C-F,C=Cc1c[c]ncc1 + [F],5.480

**C=Cc1ccnc(S)c1**

bond,radicals formed,bond dissociation enthalpy (eV)
C-S,C=Cc1c[c]ncc1 + [SH],3.694
S-H,C=Cc1ccnc([S])c1 + [H],3.743
C-H,C=[C]c1ccnc(S)c1 + [H],4.511
C-H,C=Cc1c[c]nc(S)c1 + [H],4.689
C-H,[CH]=Cc1ccnc(S)c1 + [H],4.819
C-H,C=Cc1[c]c(S)ncc1 + [H],4.910
C-H,C=Cc1[c]cnc(S)c1 + [H],4.929
C-C,[CH]=C + Sc1c[c]ccn1,5.021

**CC(C)c1ccncc1**

bond,radicals formed,bond dissociation enthalpy (eV)
C-C,[CH3] + C[CH]c1ccncc1,3.351
C-H,C[C](C)c1ccncc1 + [H],3.767
C-C,C[CH]C + [c]1ccncc1,4.369
C-H,[CH2]C(C)c1ccncc1 + [H],4.410
C-H,CC(C)c1c[c]ncc1 + [H],4.644
C-H,CC(C)c1[c]cncc1 + [H],4.902

**CCc1cc(C)ccn1**

bond,radicals formed,bond dissociation enthalpy (eV)
C-C,[CH3] + [CH2]c1cc(C)ccn1,3.427
C-H,C[CH]c1cc(C)ccn1 + [H],3.798
C-H,[CH2]c1ccnc(CC)c1 + [H],3.933
C-C,[CH2]C + Cc1c[c]ncc1,4.286
C-H,[CH2]Cc1cc(C)ccn1 + [H],4.417
C-C,CCc1c[c]ccn1 + [CH3],4.472
C-H,CCc1cc(C)c[c]n1 + [H],4.631
C-H,CCc1[c]c(C)ccn1 + [H],4.884
C-H,CCc1cc(C)[c]cn1 + [H],4.919

**CCc1cc(F)ccn1**

bond,radicals formed,bond dissociation enthalpy (eV)
C-C,[CH3] + [CH2]c1cc(F)ccn1,3.442
C-H,C[CH]c1cc(F)ccn1 + [H],3.809
C-C,[CH2]C + Fc1c[c]ncc1,4.319
C-H,[CH2]Cc1cc(F)ccn1 + [H],4.424
C-H,CCc1cc(F)c[c]n1 + [H],4.655
C-H,CCc1[c]c(F)ccn1 + [H],4.996
C-H,CCc1cc(F)[c]cn1 + [H],5.034
C-F,CCc1c[c]ccn1 + [F],5.476

**CCc1cc(N)ccn1**

bond,radicals formed,bond dissociation enthalpy (eV)
C-C,[CH3] + [CH2]c1cc(N)ccn1,3.446
C-H,C[CH]c1cc(N)ccn1 + [H],3.825
N-H,CCc1cc([NH])ccn1 + [H],4.147
C-C,[CH2]C + Nc1c[c]ncc1,4.285
C-H,[CH2]Cc1cc(N)ccn1 + [H],4.416
C-N,CCc1c[c]ccn1 + [NH2],4.585
C-H,CCc1cc(N)c[c]n1 + [H],4.632
C-H,CCc1[c]c(N)ccn1 + [H],4.911
C-H,CCc1cc(N)[c]cn1 + [H],4.947

**CCc1ccnc(S)c1**

bond,radicals formed,bond dissociation enthalpy (eV)
C-C,[CH3] + [CH2]c1ccnc(S)c1,3.424
C-S,CCc1c[c]ncc1 + [SH],3.690
S-H,CCc1ccnc([S])c1 + [H],3.736
C-H,C[CH]c1ccnc(S)c1 + [H],3.820
C-H,[CH2]Cc1ccnc(S)c1 + [H],4.415
C-C,[CH2]C + Sc1c[c]ccn1,4.453
C-H,CCc1c[c]nc(S)c1 + [H],4.676
C-H,CCc1[c]c(S)ncc1 + [H],4.920
C-H,CCc1[c]cnc(S)c1 + [H],4.942